Deprotonation enthalpy by substituent (computed, gas phase, 298.15 K, from a machine-learned potential, ±0.5 kcal/mol)

substituent: molecule, product, deprotonation enthalpy (kcal/mol)
- 2-hydroxyethyl: NC(=O)CC(=O)C(=O)CCCO, NC(=O)CC(=O)C(=O)[CH-]CCO, 331.3
- acetoxy: CC(=O)OCC(=O)C(=O)CC(N)=O, CC(=O)O[CH-]C(=O)C(=O)CC(N)=O, 334.4
- H: CC(=O)C(=O)CC(N)=O, [CH2-]C(=O)C(=O)CC(N)=O, 339.5
- amino: NCC(=O)C(=O)CC(N)=O, N[CH-]C(=O)C(=O)CC(N)=O, 332.3
- 4-methoxyphenyl: COc1ccc(CC(=O)C(=O)CC(N)=O)cc1, COc1ccc([CH-]C(=O)C(=O)CC(N)=O)cc1, 326.7
- difluoromethyl: NC(=O)CC(=O)C(=O)CC(F)F, NC(=O)CC(=O)C(=O)[CH-]C(F)F, 326.3